Molecules in contact, computed (isolated molecules, best geometry found, against the relaxed molecules far apart, machine-learned potential, ±0.4 kJ/mol)

pair,energy gained on contact (kJ/mol),closest contact
CC[S@@](C)=O with CF,18.3,O···H 2.31 Å
C[C@@H](CO)CS with CSC,20.5,H···H 2.60 Å
O=CC(=O)CO with CSC,27.0,O···H 2.46 Å
F[C@@H](Cl)CCl with NC=O,27.1,H···O 2.46 Å
C[NH3+] with CCCC,34.8,H···H 1.97 Å
C[N+](C)(C)C with CSC,39.9,H···S 2.75 Å
Clc1cc[nH]n1 with CN,42.8,H···N 1.90 Å
CC(C)/C=C/O with O=c1cccc[nH]1,53.2,H···O 1.77 Å